Conformers (calculated, gas phase, atoms numbered as in the SMILES, hydrogens last, ±0.4 kJ/mol):

C=C/C=C(/C)C1CC1:

| conformer | shape | energy above the lowest (kJ/mol) |
| --- | --- | --- |
| 1 | C1-C2-C3-C4 -179°; C3-C4-C6-C7 -52° | 0.00 |
| 2 | C1-C2-C3-C4 -180°; C3-C4-C6-C7 37° | 8.23 |
| 3 | C1-C2-C3-C4 -33°; C3-C4-C6-C7 -119° | 13.77 |

C(=N/c1cncc2ccccc12)/[C@H]1CS[C@@H]2CC[C@H]2C1:

| conformer | shape | energy above the lowest (kJ/mol) |
| --- | --- | --- |
| 1 | C1-N2-C3-C4 90°; N2-C1-C13-C14 120°; C1 on C13 equatorial; C17 on C16 equatorial; C18 on C19 equatorial | 0.00 |
| 2 | C1-N2-C3-C4 -90°; N2-C1-C13-C14 122°; C1 on C13 equatorial; C17 on C16 equatorial; C18 on C19 equatorial | 0.59 |
| 3 | C1-N2-C3-C4 -78°; N2-C1-C13-C14 142°; C1 on C13 equatorial; C17 on C16 equatorial; C18 on C19 equatorial | 0.72 |

C(=N\c1cncc2ccccc12)/[C@H]1CS[C@H]2CC[C@H]2C1:

| conformer | shape | energy above the lowest (kJ/mol) |
| --- | --- | --- |
| 1 | C1-N2-C3-C4 48°; N2-C1-C13-C14 -10°; C1 on C13 equatorial; C17 on C16 axial; C18 on C19 axial | 0.00 |
| 2 | C1-N2-C3-C4 51°; N2-C1-C13-C14 -114°; C1 on C13 equatorial; C17 on C16 axial; C18 on C19 axial | 1.39 |
| 3 | C1-N2-C3-C4 50°; N2-C1-C13-C14 118°; C1 on C13 equatorial; C17 on C16 axial; C18 on C19 axial | 3.28 |
| 4 | C1-N2-C3-C4 -50°; N2-C1-C13-C14 115° | 12.04 |
| 5 | C1-N2-C3-C4 51°; N2-C1-C13-C14 117° | 12.20 |

C=C[C@H](Cl)N/C=C/CO:

| conformer | shape | energy above the lowest (kJ/mol) |
| --- | --- | --- |
| 1 | C1-C2-C3-Cl4 138°; C2-C3-N5-C6 -170°; C3-N5-C6-C7 -151°; C6-C7-C8-O9 -118°; C7-C8-O9-H19 52° | 0.00 |
| 2 | C1-C2-C3-Cl4 5°; C2-C3-N5-C6 -168°; C3-N5-C6-C7 9°; C6-C7-C8-O9 118°; C7-C8-O9-H19 -46° | 2.00 |
| 3 | C1-C2-C3-Cl4 -111°; C2-C3-N5-C6 -171°; C3-N5-C6-C7 6°; C6-C7-C8-O9 -114°; C7-C8-O9-H19 51° | 2.72 |
| 4 | C1-C2-C3-Cl4 143°; C2-C3-N5-C6 65°; C3-N5-C6-C7 155°; C6-C7-C8-O9 116°; C7-C8-O9-H19 -52° | 4.79 |
| 5 | C1-C2-C3-Cl4 -116°; C2-C3-N5-C6 56°; C3-N5-C6-C7 150°; C6-C7-C8-O9 -115°; C7-C8-O9-H19 52° | 9.90 |

CCO[C@H]1C[C@H](F)CC[C@H]1NC:

| conformer | shape | energy above the lowest (kJ/mol) |
| --- | --- | --- |
| 1 | C1-C2-O3-C4 175°; C2-O3-C4-C5 77°; C9-C10-N11-C12 -72°; O3 on C4 equatorial; F7 on C6 axial; N11 on C10 axial | 0.00 |
| 2 | C1-C2-O3-C4 179°; C2-O3-C4-C5 80°; C9-C10-N11-C12 -174°; O3 on C4 axial; F7 on C6 equatorial; N11 on C10 equatorial | 3.55 |
| 3 | C1-C2-O3-C4 -177°; C2-O3-C4-C5 85°; C9-C10-N11-C12 -59°; O3 on C4 axial; F7 on C6 equatorial; N11 on C10 equatorial | 4.09 |
| 4 | C1-C2-O3-C4 85°; C2-O3-C4-C5 90°; C9-C10-N11-C12 -60°; O3 on C4 axial; F7 on C6 equatorial; N11 on C10 equatorial | 7.37 |
| 5 | C1-C2-O3-C4 -72°; C2-O3-C4-C5 114°; C9-C10-N11-C12 -64°; O3 on C4 axial; F7 on C6 equatorial; N11 on C10 equatorial | 9.11 |

CCO[C@H]1C[C@H](F)CC[C@@H]1NC:

| conformer | shape | energy above the lowest (kJ/mol) |
| --- | --- | --- |
| 1 | C1-C2-O3-C4 -70°; C2-O3-C4-C5 110°; C9-C10-N11-C12 71°; O3 on C4 equatorial; F7 on C6 axial; N11 on C10 equatorial | 0.00 |
| 2 | C1-C2-O3-C4 176°; C2-O3-C4-C5 80°; C9-C10-N11-C12 -68°; O3 on C4 equatorial; F7 on C6 axial; N11 on C10 equatorial | 1.25 |
| 3 | C1-C2-O3-C4 180°; C2-O3-C4-C5 133°; C9-C10-N11-C12 144°; O3 on C4 equatorial; F7 on C6 axial; N11 on C10 equatorial | 3.93 |
| 4 | C1-C2-O3-C4 179°; C2-O3-C4-C5 78°; C9-C10-N11-C12 73°; O3 on C4 axial; F7 on C6 equatorial; N11 on C10 axial | 5.58 |
| 5 | C1-C2-O3-C4 -77°; C2-O3-C4-C5 129°; C9-C10-N11-C12 145°; O3 on C4 equatorial; F7 on C6 axial; N11 on C10 equatorial | 6.43 |